# Calculated bond strengths of CSc1cccc(NCC2(C)CCCCC(P(C)C)C2)c1 (isolated molecules, 298.15 K, ±0.7 kcal/mol)

{"bond": "C-S", "radicals_formed": "[CH3] + CP(C)C1CCCCC(C)(CNc2cccc([S])c2)C1", "bond_dissociation_enthalpy_kcal_per_mol": 67.5}
{"bond": "C-S", "radicals_formed": "C[S] + CP(C)C1CCCCC(C)(CNc2c[c]ccc2)C1", "bond_dissociation_enthalpy_kcal_per_mol": 86.8}
{"bond": "C-N", "radicals_formed": "CSc1c[c]ccc1 + CP(C)C1CCCCC(C)(C[NH])C1", "bond_dissociation_enthalpy_kcal_per_mol": 100.4}
{"bond": "C-N", "radicals_formed": "CSc1cccc([NH])c1 + [CH2]C1(C)CCCCC(P(C)C)C1", "bond_dissociation_enthalpy_kcal_per_mol": 73.6}
{"bond": "C-C", "radicals_formed": "[CH2]Nc1cccc(SC)c1 + C[C]1CCCCC(P(C)C)C1", "bond_dissociation_enthalpy_kcal_per_mol": 76.9}
{"bond": "C-C", "radicals_formed": "CSc1cccc(NC[C]2CCCCC(P(C)C)C2)c1 + [CH3]", "bond_dissociation_enthalpy_kcal_per_mol": 81.1}
{"bond": "C-P", "radicals_formed": "CSc1cccc(NCC2(C)C[CH]CCCC2)c1 + C[P]C", "bond_dissociation_enthalpy_kcal_per_mol": 68.6}
{"bond": "C-P", "radicals_formed": "C[P]C1CCCCC(C)(CNc2cccc(SC)c2)C1 + [CH3]", "bond_dissociation_enthalpy_kcal_per_mol": 75.1}
{"bond": "C-H", "radicals_formed": "[CH2]Sc1cccc(NCC2(C)CCCCC(P(C)C)C2)c1 + [H]", "bond_dissociation_enthalpy_kcal_per_mol": 94.1}
{"bond": "C-H", "radicals_formed": "CSc1[c]ccc(NCC2(C)CCCCC(P(C)C)C2)c1 + [H]", "bond_dissociation_enthalpy_kcal_per_mol": 113.6}
{"bond": "C-H", "radicals_formed": "CSc1c[c]cc(NCC2(C)CCCCC(P(C)C)C2)c1 + [H]", "bond_dissociation_enthalpy_kcal_per_mol": 112.2}
{"bond": "C-H", "radicals_formed": "CSc1cc[c]c(NCC2(C)CCCCC(P(C)C)C2)c1 + [H]", "bond_dissociation_enthalpy_kcal_per_mol": 113.2}
{"bond": "N-H", "radicals_formed": "CSc1cccc([N]CC2(C)CCCCC(P(C)C)C2)c1 + [H]", "bond_dissociation_enthalpy_kcal_per_mol": 87.3}
{"bond": "C-H", "radicals_formed": "CSc1cccc(N[CH]C2(C)CCCCC(P(C)C)C2)c1 + [H]", "bond_dissociation_enthalpy_kcal_per_mol": 91.6}
{"bond": "C-H", "radicals_formed": "[CH2]C1(CNc2cccc(SC)c2)CCCCC(P(C)C)C1 + [H]", "bond_dissociation_enthalpy_kcal_per_mol": 101.2}
{"bond": "C-H", "radicals_formed": "CSc1cccc(NCC2(C)[CH]CCCC(P(C)C)C2)c1 + [H]", "bond_dissociation_enthalpy_kcal_per_mol": 97.9}
{"bond": "C-H", "radicals_formed": "CSc1cccc(NCC2(C)C[CH]CCC(P(C)C)C2)c1 + [H]", "bond_dissociation_enthalpy_kcal_per_mol": 97.5}
{"bond": "C-H", "radicals_formed": "CSc1cccc(NCC2(C)CC[CH]CC(P(C)C)C2)c1 + [H]", "bond_dissociation_enthalpy_kcal_per_mol": 97.7}
{"bond": "C-H", "radicals_formed": "CSc1cccc(NCC2(C)CCC[CH]C(P(C)C)C2)c1 + [H]", "bond_dissociation_enthalpy_kcal_per_mol": 93.3}
{"bond": "C-H", "radicals_formed": "CSc1cccc(NCC2(C)CCCC[C](P(C)C)C2)c1 + [H]", "bond_dissociation_enthalpy_kcal_per_mol": 90.9}
{"bond": "C-H", "radicals_formed": "[CH2]P(C)C1CCCCC(C)(CNc2cccc(SC)c2)C1 + [H]", "bond_dissociation_enthalpy_kcal_per_mol": 96.3}
{"bond": "C-H", "radicals_formed": "CSc1cccc(NCC2(C)[CH]C(P(C)C)CCCC2)c1 + [H]", "bond_dissociation_enthalpy_kcal_per_mol": 95.2}
{"bond": "C-H", "radicals_formed": "CSc1[c]c(NCC2(C)CCCCC(P(C)C)C2)ccc1 + [H]", "bond_dissociation_enthalpy_kcal_per_mol": 111.2}